**Dissociation curves of C=C/C=C/N and CN(C)C (trimethylamine), H···N (computed, isolated molecules, molecules kept rigid in the shapes that they have in contact, zero with the same shapes far apart, ±0.4 kJ/mol)**

distance (Å)  interaction energy (kJ/mol)
1.64          -11
1.84          -24
2.04          -27
2.24          -26
2.44          -22
2.74          -17
3.04          -13
3.54          -8
4.04          -5
5.04          -2
6.04          -1
8.04          0